Computed conformers (isolated molecules, atoms numbered as in the SMILES, hydrogens last, ±0.4 kJ/mol)

CC(C)(C)[C@H]1CC[C@H](Cl)CC1:

conformer	shape	ΔE (kJ/mol)
1	C1-C2-C5-C6 176°; C2 on C5 equatorial; Cl9 on C8 equatorial	0.00
2	C1-C2-C5-C6 71°; C2 on C5 axial; Cl9 on C8 axial	21.38
3	C1-C2-C5-C6 49°	23.88
4	C1-C2-C5-C6 168°	24.13

CC(C)[C@H]1CC[C@@H](C2CC2)CC1:

conformer	shape	ΔE (kJ/mol)
1	C1-C2-C4-C5 180°; C6-C7-C8-C9 -153°; C2 on C4 equatorial; C8 on C7 axial	0.00
2	C1-C2-C4-C5 -67°; C6-C7-C8-C9 -153°; C2 on C4 equatorial; C8 on C7 axial	0.04
3	C1-C2-C4-C5 73°; C6-C7-C8-C9 121°; C2 on C4 equatorial; C8 on C7 axial	12.60
4	C1-C2-C4-C5 -59°; C6-C7-C8-C9 -1°; C2 on C4 equatorial; C8 on C7 axial	12.66

CC(C)[C@H]1CC[C@@H](C=O)CC1:

conformer	shape	ΔE (kJ/mol)
1	C1-C2-C4-C5 57°; C6-C7-C8-O9 0°; C2 on C4 axial; C8 on C7 equatorial	0.00
2	C1-C2-C4-C5 -53°; C6-C7-C8-O9 1°; C2 on C4 axial; C8 on C7 equatorial	14.43
3	C1-C2-C4-C5 158°; C6-C7-C8-O9 -121°; C2 on C4 axial; C8 on C7 equatorial	15.93
4	C1-C2-C4-C5 59°; C6-C7-C8-O9 5°	16.59
5	C1-C2-C4-C5 49°; C6-C7-C8-O9 -1°	17.46

CC(C)[C@H]1CC[C@H](C=O)CC1:

conformer	shape	ΔE (kJ/mol)
1	C1-C2-C4-C5 180°; C6-C7-C8-O9 -1°; C2 on C4 equatorial; C8 on C7 equatorial	0.00
2	C1-C2-C4-C5 -58°; C6-C7-C8-O9 120°; C2 on C4 equatorial; C8 on C7 equatorial	1.55
3	C1-C2-C4-C5 66°; C6-C7-C8-O9 -117°	22.30
4	C1-C2-C4-C5 162°; C6-C7-C8-O9 -5°	22.86
5	C1-C2-C4-C5 -69°; C6-C7-C8-O9 17°	23.20

CC(C)[C@H]1CC[C@H](Cc2ccccc2)CC1:

conformer	shape	ΔE (kJ/mol)
1	C1-C2-C4-C5 56°; C6-C7-C8-C9 172°; C7-C8-C9-C10 105°; C2 on C4 equatorial; C8 on C7 equatorial	0.00
2	C1-C2-C4-C5 167°; C6-C7-C8-C9 176°; C7-C8-C9-C10 104°; C2 on C4 equatorial; C8 on C7 equatorial	0.16
3	C1-C2-C4-C5 165°; C6-C7-C8-C9 -62°; C7-C8-C9-C10 91°; C2 on C4 equatorial; C8 on C7 equatorial	3.00
4	C1-C2-C4-C5 66°; C6-C7-C8-C9 -74°; C7-C8-C9-C10 -166°; C2 on C4 equatorial; C8 on C7 equatorial	21.94

CC(C)[C@H]1CC[C@@H](N)CC1:

conformer	shape	ΔE (kJ/mol)
1	C1-C2-C4-C5 180°; C6-C7-N8-H24 -179°; C2 on C4 equatorial; N8 on C7 axial	0.00
2	C1-C2-C4-C5 -66°; C6-C7-N8-H24 -178°; C2 on C4 equatorial; N8 on C7 axial	0.02
3	C1-C2-C4-C5 67°; C6-C7-N8-H24 -53°	20.16
4	C1-C2-C4-C5 177°; C6-C7-N8-H24 -68°	20.77
5	C1-C2-C4-C5 175°; C6-C7-N8-H24 -171°	21.00